Enthalpies of isomers of C6H11BO4, calculated (gas phase, 298.15 K, from a machine-learned potential, ±0.2 kcal/mol):

{"isomer": "O=C[C@@H](/C=C\\B(O)O)CCO", "delta_h_relative_to_the_lowest_isomer_listed_kcal_per_mol": 0.0}
{"isomer": "O=C[C@@H](/C=C/B(O)O)CCO", "delta_h_relative_to_the_lowest_isomer_listed_kcal_per_mol": 1.0}